# Vibrations (calculated, gas phase, harmonic)

## C1CCc2n[nH]nc2C1, C6H9N3

Frequencies (harmonic, cm-1): 114, 216, 311, 317, 383, 443, 496, 503, 669, 688, 712, 722, 834, 862, 926, 952, 980, 1001, 1083, 1107, 1161, 1171, 1189, 1190, 1238, 1270, 1286, 1334, 1353, 1371, 1382, 1404, 1465, 1486, 1491, 1496, 1506, 1556, 1571, 3027, 3034, 3039, 3039, 3090, 3091, 3097, 3099, 3689
Zero-point energy: 403 kJ/mol
Entropy at 298.15 K (vibrations below 60 cm^-1 counted as 60): 339.0 J/(mol K)
Rotational constants (GHz): 3.407, 1.563, 1.121

## CN(C)[C@@H]1CCC[C@@H]1c1ccccc1, C13H19N

Frequencies (harmonic, cm-1): 36, 80, 94, 132, 151, 199, 224, 259, 267, 291, 310, 343, 386, 410, 470, 486, 533, 553, 620, 626, 708, 712, 766, 784, 830, 852, 856, 918, 925, 932, 949, 982, 985, 1002, 1019, 1038, 1050, 1057, 1069, 1098, 1102, 1116, 1136, 1149, 1172, 1190, 1200, 1206, 1225, 1248, 1266, 1272, 1304, 1316, 1321, 1334, 1348, 1353, 1365, 1389, 1400, 1441, 1471, 1486, 1493, 1494, 1498, 1500, 1509, 1518, 1519, 1534, 1629, 1652, 2877, 2926, 2933, 3035, 3055, 3058, 3062, 3082, 3084, 3096, 3103, 3116, 3131, 3134, 3163, 3180, 3190, 3204, 3226
Zero-point energy: 776 kJ/mol
Entropy at 298.15 K (vibrations below 60 cm^-1 counted as 60): 464.6 J/(mol K)
Rotational constants (GHz): 1.058, 0.533, 0.454

## CN(C)[C@@H]1CCC[C@H]1c1ccccc1, C13H19N

Frequencies (harmonic, cm-1): 45, 47, 75, 115, 157, 198, 238, 260, 266, 306, 312, 343, 387, 412, 457, 486, 542, 549, 607, 622, 636, 713, 773, 775, 857, 869, 886, 918, 923, 938, 943, 976, 986, 1003, 1018, 1046, 1053, 1067, 1072, 1092, 1102, 1110, 1130, 1147, 1172, 1177, 1200, 1203, 1224, 1254, 1267, 1285, 1296, 1310, 1321, 1333, 1345, 1350, 1356, 1381, 1398, 1442, 1473, 1486, 1492, 1497, 1498, 1500, 1509, 1516, 1518, 1532, 1630, 1651, 2901, 2932, 2940, 3034, 3040, 3048, 3064, 3084, 3087, 3099, 3104, 3111, 3137, 3140, 3165, 3172, 3185, 3193, 3206
Zero-point energy: 776 kJ/mol
Entropy at 298.15 K (vibrations below 60 cm^-1 counted as 60): 469.9 J/(mol K)
Rotational constants (GHz): 1.110, 0.485, 0.400